Vibrations of O=C(c1ccccc1)[C@@H]1CO[C@@]2(Sc3ccncn3)C[C@@H]12, C16H14N2O2S, computed (gas phase, harmonic)

Vibrational wavenumbers, cm⁻¹: 14, 35, 51, 56, 65, 95, 121, 152, 166, 187, 232, 265, 282, 312, 336, 362, 372, 410, 428, 438, 468, 490, 514, 532, 604, 624, 669, 677, 684, 705, 748, 756, 764, 774, 824, 837, 843, 866, 891, 950, 953, 977, 980, 986, 1000, 1001, 1015, 1017, 1022, 1041, 1049, 1056, 1069, 1076, 1090, 1095, 1105, 1143, 1160, 1175, 1185, 1197, 1200, 1218, 1232, 1246, 1254, 1280, 1319, 1331, 1343, 1356, 1370, 1408, 1410, 1475, 1483, 1486, 1519, 1529, 1582, 1610, 1629, 1648, 1739, 3035, 3088, 3138, 3146, 3179, 3183, 3185, 3191, 3199, 3204, 3207, 3208, 3212, 3238
Zero-point energy: 712.2 kJ/mol
Entropy at 298.15 K (vibrations below 60 cm^-1 counted as 60): 563.2 J/(mol K)
Rotational constants (GHz): 0.443, 0.214, 0.177